# Calculated conformers (isolated molecules, atoms numbered as in the SMILES, hydrogens last, from a machine-learned potential, ±0.1 kcal/mol)

## CC(=O)[C@@H](C#N)N(CCl)c1ncnc([C@H](O)O[C@H](C)S)c1C#N

conformer: shape, energy above the lowest (kcal/mol)
1: C1-C2-C4-C5 22°; C2-C4-N7-C8 95°; C4-N7-C8-Cl9 79°; C4-N7-C10-N11 7°; N13-C14-C15-O16 -110°, 0.00
2: C1-C2-C4-C5 -165°; C2-C4-N7-C8 133°; C4-N7-C8-Cl9 -83°; C4-N7-C10-N11 -5°; N13-C14-C15-O16 14°; hydrogen bond O16-H···N13 2.07 Å, 0.61
3: C1-C2-C4-C5 50°; C2-C4-N7-C8 -98°; C4-N7-C8-Cl9 71°; C4-N7-C10-N11 -163°; N13-C14-C15-O16 19°; hydrogen bond O16-H···N13 2.06 Å, 1.07
4: C1-C2-C4-C5 32°; C2-C4-N7-C8 92°; C4-N7-C8-Cl9 70°; C4-N7-C10-N11 -148°; N13-C14-C15-O16 -104°, 1.28
5: C1-C2-C4-C5 62°; C2-C4-N7-C8 -86°; C4-N7-C8-Cl9 -95°; C4-N7-C10-N11 173°; N13-C14-C15-O16 14°; hydrogen bond O16-H···N13 2.06 Å, 1.36

## N#CCc1cc(-c2ccco2)[nH]n1

1: C2-C3-C4-C5 -5°; C5-C6-C7-C8 -1°, 0.00
2: C2-C3-C4-C5 37°; C5-C6-C7-C8 -167°, 1.47